Computed positions (Å), displacements from the relaxed shape (Å), forces (eV/Å, ±0.009) and work on the way back, half of force times distance (eV), distorted molecules. Atoms in the order of the SMILES, hydrogens last

C/N=C(/COc1ccccc1)N(C)C:

30
positions, displacements, forces, work
C -3.006 0.611 1.372 0.023 -0.045 -0.059 -2.204 2.684 3.196 0.180
N -1.701 0.414 1.813 -0.042 0.004 -0.023 2.215 -0.219 0.331 0.051
C -0.747 0.950 1.150 -0.048 0.044 -0.002 1.501 -1.320 1.349 0.066
C 0.688 0.836 1.749 0.016 0.026 -0.043 -1.879 -3.064 1.703 0.091
O 1.682 0.537 0.830 -0.029 0.042 -0.052 1.204 -0.730 -1.129 0.003
C 1.667 -0.675 0.148 0.068 -0.002 -0.037 -3.256 -0.486 1.900 0.145
C 2.501 -0.846 -0.949 0.031 -0.034 -0.053 1.404 4.534 1.942 0.107
C 2.474 -1.941 -1.653 0.031 0.026 0.009 -2.059 -4.946 -1.703 0.104
C 1.510 -2.995 -1.339 -0.039 -0.002 0.021 3.090 -0.437 -3.454 0.096
C 0.703 -2.837 -0.301 0.015 0.009 -0.020 -2.418 -0.457 2.233 0.043
C 0.684 -1.676 0.481 -0.018 0.015 -0.018 3.057 1.091 -1.805 0.003
N -0.832 1.540 -0.061 -0.025 0.004 0.019 0.902 0.835 -2.617 0.034
C -1.457 0.842 -1.177 0.029 -0.006 -0.014 -0.536 0.655 -1.549 -0.001
C 0.242 2.400 -0.588 0.023 -0.049 -0.042 -1.143 3.815 2.654 0.162
H -3.120 1.561 0.849 0.017 0.015 0.044 -0.147 -0.288 -0.852 0.022
H -3.634 0.839 2.344 -0.006 0.063 0.013 0.838 -0.830 -1.676 0.040
H -3.409 -0.242 0.928 0.029 -0.044 0.040 -0.838 -1.120 -1.019 0.008
H 0.955 1.734 2.194 -0.004 -0.034 -0.029 0.615 1.768 0.650 0.041
H 0.637 0.063 2.665 0.036 -0.018 0.066 -0.003 1.417 -2.089 0.082
H 3.198 -0.002 -1.159 0.039 0.007 -0.047 -0.546 -0.786 0.052 0.015
H 3.054 -2.120 -2.525 -0.068 -0.052 -0.028 0.639 0.205 -0.400 0.021
H 1.519 -3.929 -2.009 -0.008 -0.037 -0.052 -0.139 1.561 1.277 0.062
H -0.015 -3.617 -0.020 -0.007 0.018 0.014 0.302 0.243 -0.236 0.001
H 0.039 -1.593 1.293 0.021 0.002 -0.036 -0.949 0.297 1.129 0.030
H -2.087 0.042 -0.818 0.001 0.008 -0.040 0.067 -0.240 0.016 0.001
H -2.168 1.588 -1.706 -0.037 0.053 0.008 1.264 -1.231 0.444 0.054
H -0.674 0.402 -1.930 0.078 -0.024 -0.072 -1.337 0.890 1.375 0.112
H -0.205 3.261 -1.204 0.051 0.048 -0.042 0.277 -1.331 0.794 0.042
H 0.998 1.982 -1.169 0.012 0.038 -0.027 1.042 -1.382 -0.899 0.008
H 0.765 2.962 0.299 0.067 0.017 0.008 -0.963 -1.131 -1.616 0.048

Sum of the work: 1.671 eV. Energy above the relaxed shape: 1.694 eV

N#Cc1ccc([C@H]2C(=O)N[C@@H]2c2ccco2)cc1:

28
positions, displacements, forces, work
N -3.751 4.520 -2.479 -0.009 0.001 0.000 2.934 -4.580 1.606 0.015
C -3.120 3.536 -2.127 0.022 -0.058 -0.003 -3.829 6.136 -2.022 0.217
C -2.400 2.432 -1.706 -0.004 -0.018 -0.022 1.384 0.083 2.820 0.035
C -1.676 2.443 -0.470 -0.001 -0.067 0.020 -1.841 4.102 -0.951 0.146
C -0.962 1.401 -0.067 -0.011 -0.002 0.005 2.088 -0.859 2.386 0.005
C -0.942 0.262 -0.811 -0.005 0.029 0.023 0.520 -2.437 -1.377 0.052
C -0.132 -0.972 -0.377 0.021 -0.018 -0.017 -1.360 1.712 0.546 0.034
C 0.408 -1.879 -1.437 -0.015 0.029 -0.013 1.711 -0.110 1.028 0.021
O -0.037 -2.547 -2.302 -0.007 0.010 0.027 -0.738 -0.782 -1.439 0.021
N 1.702 -1.721 -0.942 0.012 0.006 0.007 -1.229 -0.550 -0.861 0.012
C 1.333 -0.765 0.051 -0.001 -0.042 -0.009 1.123 2.594 0.139 0.056
C 1.754 -1.021 1.432 0.043 0.006 -0.024 -1.588 -1.916 0.599 0.047
C 2.422 -0.349 2.365 -0.007 -0.009 -0.017 0.973 0.661 1.390 0.018
C 2.399 -1.153 3.581 -0.023 -0.014 0.010 -0.436 -0.776 -0.411 -0.008
C 1.653 -2.291 3.276 -0.050 -0.046 0.006 1.925 4.081 -0.806 0.144
O 1.240 -2.193 2.001 -0.017 0.004 0.015 -0.030 -0.144 -1.011 0.008
C -1.662 0.215 -2.013 0.001 0.035 0.009 0.968 -1.272 1.082 0.017
C -2.374 1.297 -2.422 0.017 0.014 0.026 -0.930 -0.946 -2.271 0.044
H -1.675 3.404 0.096 0.009 -0.012 -0.001 -0.023 -0.981 -0.416 -0.006
H -0.332 1.461 0.849 0.063 0.013 -0.006 -0.693 -0.015 -0.676 0.020
H -0.705 -1.504 0.377 -0.010 0.009 -0.027 0.031 -0.258 0.075 0.002
H 2.575 -2.066 -1.256 -0.003 0.013 0.006 0.721 -0.234 -0.181 0.003
H 1.720 0.288 -0.184 0.032 0.011 0.007 -0.601 -1.183 0.176 0.016
H 2.896 0.625 2.221 -0.008 0.012 -0.011 -0.155 -0.513 0.144 0.003
H 2.911 -0.935 4.516 0.021 -0.017 0.003 -0.287 -0.069 -0.342 0.003
H 1.429 -3.128 3.825 0.001 -0.007 -0.002 -0.642 -1.719 0.906 -0.005
H -1.650 -0.698 -2.585 0.001 0.027 0.028 -0.007 -0.051 -0.151 0.003
H -2.922 1.242 -3.354 0.029 -0.005 0.017 0.014 0.026 0.018 0.000

Sum of the work: 0.923 eV. Energy above the relaxed shape: 0.925 eV

N#CCC/C=C/CO:

17
positions, displacements, forces, work
N 1.562 -1.406 -2.915 -0.017 -0.002 0.008 -0.509 -0.240 -1.907 0.003
C 1.772 -1.201 -1.813 -0.021 0.022 -0.012 1.057 0.165 1.987 0.021
C 2.053 -1.034 -0.385 0.035 -0.033 -0.012 -1.762 1.900 0.290 0.064
C 0.680 -1.252 0.401 -0.069 0.010 -0.051 3.476 -0.904 2.029 0.176
C -0.432 -0.419 -0.027 -0.047 -0.044 -0.071 1.746 1.205 6.098 0.284
C -0.963 0.477 0.802 -0.008 -0.051 -0.039 -0.579 1.988 0.958 0.067
C -2.082 1.448 0.347 -0.006 0.030 -0.064 -0.091 -0.902 7.107 0.241
O -1.743 2.802 0.478 -0.019 0.009 -0.027 1.762 0.379 -1.197 -0.001
H 2.360 0.049 -0.170 0.010 0.021 0.065 -0.090 -1.628 -0.455 0.032
H 2.779 -1.748 -0.028 -0.047 -0.092 0.022 0.280 -0.007 -0.073 0.007
H 1.060 -1.096 1.503 0.074 0.007 0.000 -1.374 -0.004 -1.837 0.051
H 0.497 -2.318 0.338 0.030 -0.009 0.007 -0.377 -0.246 -0.148 0.005
H -0.761 -0.472 -0.927 -0.013 0.015 0.047 -2.051 -0.584 -5.753 0.126
H -0.586 0.687 1.861 0.011 0.026 0.004 -0.445 -0.624 -1.603 0.014
H -2.363 1.222 -0.559 0.028 0.063 0.044 -1.603 -1.192 -4.958 0.169
H -3.011 1.244 1.093 -0.077 -0.054 0.022 1.982 0.661 -1.755 0.113
H -0.964 2.926 -0.141 -0.004 -0.009 -0.084 -1.421 0.030 1.218 0.048

Sum of the work: 1.421 eV. Energy above the relaxed shape: 1.372 eV